Geometry and vibrations, computed (isolated molecules, Å, at the energy minimum):

**C#CC[C@@H](C=C)C[C@H](C=C)[C@H]1CO1, C12H16O**

29
C12H16O
H 1.099 3.396 0.868
H 0.393 -4.350 -0.337
H 2.962 0.978 1.117
H 0.133 -0.248 -2.721
H -2.661 -1.326 -1.895
H 3.282 2.726 1.603
H -1.082 -0.998 -0.004
C -0.202 -0.924 -0.648
C -0.658 -0.433 -1.999
O -1.687 0.563 -2.015
H 1.272 -2.369 -1.431
C -0.078 -3.388 -0.201
C -0.846 0.866 2.292
H -2.155 -0.797 -3.582
H 0.081 1.876 -0.810
C 0.393 -2.294 -0.797
C -0.952 1.547 1.004
C 0.823 0.025 -0.017
H -0.946 -3.343 0.444
C 0.343 1.461 0.168
C 1.393 2.355 0.766
H 1.721 0.033 -0.643
H -1.775 1.122 0.431
C -1.986 -0.747 -2.514
H -0.652 -0.220 4.274
H 1.114 -0.385 0.951
C 2.607 1.996 1.181
H -1.196 2.597 1.173
C -0.740 0.281 3.342

Frequencies (harmonic, cm-1): 41, 51, 68, 77, 84, 120, 136, 152, 202, 245, 265, 281, 333, 358, 400, 415, 450, 507, 547, 570, 639, 647, 679, 712, 801, 831, 859, 900, 924, 934, 939, 943, 966, 984, 1014, 1020, 1025, 1067, 1089, 1103, 1125, 1157, 1160, 1175, 1182, 1227, 1250, 1273, 1289, 1302, 1314, 1326, 1334, 1361, 1372, 1419, 1452, 1458, 1464, 1491, 1496, 1534, 1691, 1692, 2171, 3024, 3032, 3048, 3053, 3082, 3101, 3109, 3113, 3132, 3133, 3145, 3157, 3208, 3236, 3242, 3464
Zero-point energy: 154.9 kcal/mol
Entropy at 298.15 K (vibrations below 60 cm^-1 counted as 60): 502.4 J/(mol K)
Rotational constants (GHz): 0.958, 0.539, 0.493

**C=CC#C[C@@H]1CCC[C@@H]1C(=O)Nc1ccccc1CO, C17H19NO2**

39
C17H19NO2
C 2.154 -0.064 3.167
H 4.122 1.248 0.811
C 1.358 1.749 -0.011
H 1.870 -1.027 3.585
C 3.303 0.584 1.081
H 3.816 -1.156 2.271
C -3.145 -1.275 -1.803
C 0.801 2.000 -1.056
H -1.068 1.672 -3.892
C -0.559 1.387 -2.983
H -4.136 0.693 -0.497
H -3.414 0.187 1.031
C 1.131 0.420 2.138
C -2.562 -2.344 -2.473
C 3.511 -0.126 2.431
H -3.064 -2.801 -3.314
C -1.330 -2.817 -2.043
O -2.379 1.632 0.098
C -1.261 -1.153 -0.300
H -0.987 0.469 0.890
C 0.587 -0.732 1.310
H -4.107 -0.894 -2.122
H -0.862 -3.649 -2.551
H 2.178 2.260 1.837
C 1.987 1.361 1.245
H -2.030 1.832 -0.777
H 0.304 0.968 2.589
H 2.196 0.658 3.982
H 3.183 -0.146 0.282
H 4.287 0.364 3.018
C -2.518 -0.675 -0.717
C 0.109 2.303 -2.265
O 1.211 -1.766 1.151
H 0.278 -2.604 -0.628
H -0.596 0.349 -2.682
C -3.192 0.463 -0.001
H 0.135 3.333 -2.598
N -0.637 -0.470 0.756
C -0.675 -2.234 -0.963

Frequencies (harmonic, cm-1): 33, 44, 60, 71, 84, 85, 110, 120, 132, 147, 155, 185, 224, 242, 274, 298, 306, 312, 361, 397, 415, 464, 473, 495, 519, 552, 570, 584, 613, 643, 692, 726, 744, 758, 768, 771, 782, 801, 826, 861, 895, 905, 912, 918, 951, 964, 970, 987, 1004, 1005, 1007, 1031, 1040, 1062, 1071, 1084, 1113, 1132, 1166, 1177, 1192, 1206, 1212, 1224, 1227, 1248, 1279, 1285, 1297, 1302, 1315, 1318, 1334, 1336, 1344, 1369, 1372, 1416, 1424, 1450, 1484, 1490, 1495, 1511, 1514, 1520, 1582, 1640, 1646, 1660, 1748, 2284, 3034, 3039, 3056, 3068, 3073, 3077, 3087, 3114, 3124, 3136, 3148, 3167, 3171, 3188, 3207, 3248, 3252, 3519, 3774
Zero-point energy: 204.9 kcal/mol
Entropy at 298.15 K (vibrations below 60 cm^-1 counted as 60): 588.3 J/(mol K)
Rotational constants (GHz): 0.545, 0.260, 0.227

**C=CC#C[C@@H]1CCC[C@H]1C(=O)Nc1ccccc1CO, C17H19NO2**

39
C17H19NO2
H -3.806 -1.159 -1.075
O 1.907 -1.654 1.026
C 4.222 0.761 -1.330
H 3.670 2.801 -0.700
C 2.179 1.279 -0.184
C -1.732 -2.656 2.928
H -1.478 -3.065 3.896
O -2.217 0.167 -1.275
C -1.391 3.234 0.216
C -3.358 -2.100 1.262
H -0.444 -0.455 -0.693
N -0.063 -1.080 0.005
H -2.515 0.793 -0.608
C 3.221 1.902 -1.117
H -1.608 3.616 1.206
C -2.363 -1.611 0.424
H 2.629 1.135 0.803
H -2.098 3.015 -1.764
H -3.226 3.890 -0.579
H 2.732 2.173 -2.054
C -0.715 -2.161 2.118
C 1.981 -0.119 -0.817
C -2.722 -1.130 -0.955
H 3.801 -1.189 -0.426
H -3.841 -3.007 3.148
H 4.988 0.793 -0.556
C 0.936 2.024 -0.041
C 3.401 -0.545 -1.206
H 4.730 0.842 -2.289
C -1.026 -1.630 0.866
C 1.293 -1.050 0.164
H 1.358 0.011 -1.704
C -0.134 2.583 0.050
H 3.391 -1.115 -2.134
H 0.312 -2.188 2.438
H -4.385 -2.078 0.918
H -2.286 -1.788 -1.708
C -3.055 -2.626 2.512
C -2.290 3.385 -0.766

Frequencies (harmonic, cm-1): 20, 31, 50, 65, 73, 82, 87, 106, 128, 154, 157, 184, 218, 233, 259, 283, 302, 325, 354, 394, 409, 445, 453, 477, 504, 550, 566, 588, 618, 627, 694, 702, 738, 745, 762, 773, 777, 821, 836, 860, 885, 895, 929, 943, 953, 962, 977, 980, 1004, 1007, 1019, 1039, 1041, 1064, 1071, 1095, 1108, 1133, 1172, 1177, 1199, 1200, 1202, 1214, 1228, 1250, 1283, 1290, 1307, 1315, 1320, 1322, 1324, 1334, 1344, 1373, 1384, 1411, 1416, 1451, 1490, 1496, 1501, 1509, 1518, 1522, 1583, 1642, 1652, 1661, 1751, 2285, 3029, 3040, 3047, 3054, 3062, 3075, 3088, 3104, 3115, 3130, 3154, 3167, 3171, 3189, 3207, 3251, 3254, 3525, 3794
Zero-point energy: 204.6 kcal/mol
Entropy at 298.15 K (vibrations below 60 cm^-1 counted as 60): 597.1 J/(mol K)
Rotational constants (GHz): 0.456, 0.253, 0.189

**COc1cc(Cc2ccn[nH]2)c(CNc2ncncn2)cc1Cl, C15H15ClN6O**

38
C15H15ClN6O
N 0.642 -5.318 -0.849
C 0.122 4.259 2.987
N 2.225 -0.059 -3.185
H -2.146 -2.127 0.721
C -0.281 -5.236 0.119
H 1.878 0.267 1.081
H -0.765 -0.816 -1.556
C -1.365 0.454 0.081
H -0.068 5.181 3.525
H 1.257 -1.448 -2.018
O -1.135 3.842 2.485
C -0.763 -3.089 -0.325
C -0.037 1.951 1.428
H -0.451 -6.131 0.704
C -2.387 2.355 1.178
C -1.154 2.733 1.716
H -3.450 0.969 -0.033
C 0.804 -4.181 -1.512
N 0.152 -3.038 -1.310
C -2.482 1.232 0.375
N 1.682 -0.529 -2.049
H 0.540 3.517 3.670
H 0.942 -1.029 0.373
C -1.535 -0.762 -0.793
C 2.316 1.495 -1.535
H -2.494 -0.696 -1.309
H 1.547 -4.173 -2.300
H 0.826 4.448 2.175
H 2.511 2.415 -1.013
H 0.927 2.219 1.835
C -0.126 0.820 0.617
N -1.006 -4.180 0.432
C 2.615 1.174 -2.872
H 3.097 1.782 -3.618
C 1.708 0.362 -1.032
N -1.487 -1.998 -0.028
Cl -3.792 3.292 1.521
C 1.135 0.042 0.315

Frequencies (harmonic, cm-1): 24, 35, 42, 47, 74, 79, 92, 112, 139, 150, 178, 189, 200, 220, 240, 265, 286, 298, 341, 363, 370, 402, 424, 463, 512, 521, 553, 577, 593, 611, 643, 654, 661, 695, 709, 726, 741, 768, 795, 820, 829, 834, 874, 880, 893, 910, 937, 939, 989, 994, 1009, 1012, 1038, 1050, 1057, 1103, 1116, 1130, 1153, 1165, 1182, 1186, 1194, 1217, 1237, 1240, 1244, 1294, 1304, 1317, 1325, 1338, 1349, 1368, 1379, 1397, 1428, 1432, 1454, 1465, 1485, 1491, 1508, 1512, 1513, 1516, 1545, 1583, 1610, 1612, 1620, 1639, 1651, 3026, 3050, 3060, 3097, 3106, 3161, 3165, 3180, 3186, 3188, 3203, 3249, 3266, 3503, 3623
Zero-point energy: 186.2 kcal/mol
Entropy at 298.15 K (vibrations below 60 cm^-1 counted as 60): 613.1 J/(mol K)
Rotational constants (GHz): 0.350, 0.143, 0.115

**Cc1ccc([SiH2]CC(N)=O)cc1, C9H13NOSi**

25
C9H13NOSi
H 1.636 1.565 2.556
H -1.570 -1.863 1.562
H 2.292 -1.207 -0.498
H -1.391 1.835 -1.734
C -0.583 1.166 -1.463
C 0.920 0.285 0.229
C 1.480 -0.537 -0.755
C -1.151 -0.228 2.740
H 2.780 -0.507 2.058
H -0.585 1.788 0.583
C 1.017 -0.510 -2.066
H -1.570 0.597 -3.906
H 1.468 -1.156 -2.809
C 0.231 -0.744 3.035
C -0.501 0.399 -3.861
H -2.804 -0.670 1.659
C -0.020 0.343 -2.439
H -0.303 -0.537 -4.380
Si 1.488 0.209 1.998
N -1.958 -1.066 2.030
C -0.123 1.141 -0.153
H 0.319 -1.813 2.841
O -1.524 0.876 3.096
H 0.446 -0.561 4.087
H 0.005 1.195 -4.408

Frequencies (harmonic, cm-1): 22, 29, 34, 54, 73, 116, 163, 206, 308, 331, 346, 363, 402, 420, 492, 520, 524, 572, 622, 646, 667, 700, 723, 760, 808, 822, 830, 868, 881, 908, 955, 973, 996, 1008, 1042, 1061, 1064, 1130, 1138, 1164, 1168, 1213, 1245, 1294, 1347, 1369, 1417, 1423, 1461, 1496, 1498, 1541, 1601, 1631, 1652, 1751, 2238, 2268, 3039, 3059, 3106, 3122, 3128, 3159, 3162, 3177, 3179, 3598, 3734
Zero-point energy: 125.5 kcal/mol
Entropy at 298.15 K (vibrations below 60 cm^-1 counted as 60): 484.2 J/(mol K)
Rotational constants (GHz): 1.460, 0.486, 0.421

**FC(F)(F)CC(=S)OCc1ccccc1, C10H9F3OS**

24
C10H9F3OS
H -2.264 -1.478 -0.083
C -1.017 1.963 2.179
C -0.139 -0.354 -1.621
C -0.406 2.910 1.171
H 2.630 -3.026 -1.306
H 2.695 -1.391 -3.161
O -1.529 0.078 0.930
C 0.897 -0.392 -2.546
H -0.911 0.400 -1.701
C 1.853 -2.280 -1.399
S 0.458 -0.328 2.631
H -2.094 2.125 2.156
H 0.804 -2.931 0.361
F -0.880 2.715 -0.064
H 0.926 0.329 -3.350
H -0.620 2.227 3.154
C -0.708 0.518 1.880
H -1.146 -1.938 1.227
C 1.892 -1.359 -2.439
C -1.319 -1.249 0.402
C -0.181 -1.276 -0.576
C 0.823 -2.233 -0.466
F -0.685 4.175 1.508
F 0.921 2.794 1.111

Frequencies (harmonic, cm-1): 15, 22, 40, 57, 74, 124, 181, 229, 271, 298, 351, 365, 403, 408, 474, 524, 541, 547, 584, 627, 641, 688, 707, 751, 803, 832, 858, 859, 916, 930, 989, 1007, 1011, 1020, 1023, 1050, 1106, 1108, 1174, 1178, 1200, 1232, 1243, 1264, 1295, 1305, 1331, 1344, 1364, 1386, 1420, 1468, 1490, 1494, 1535, 1636, 1656, 3076, 3091, 3136, 3168, 3179, 3183, 3191, 3200, 3210
Zero-point energy: 109.9 kcal/mol
Entropy at 298.15 K (vibrations below 60 cm^-1 counted as 60): 492.6 J/(mol K)
Rotational constants (GHz): 0.836, 0.364, 0.309